**Computed enthalpies of isomers (isolated molecules, 298.15 K)**

C9H10O3 (±0.02 eV):

isomer: enthalpy above the lowest of these (eV)
O=C(O)c1cccc(CCO)c1: 0.000
CC(=O)Oc1cccc(CO)c1: 0.536
CC(=O)CCC(=O)c1ccco1: 1.177
O=C(CCc1ccccc1)OO: 2.584
C#CC[C@H](C=C)O/C=C/C(=O)O: 3.220

C15H11N5O2 (±0.014 eV):

Cc1cnc2cc(/N=N/c3ccccn3)nc(C(=O)O)c2c1: 0.000
Cc1cnc2cc(/N=N\c3ccccn3)nc(C(=O)O)c2c1: 0.308

C2H3N3OS (±0.014 eV):

COc1nnns1: 0.000
ONc1nncs1: 0.582

C5H8OS (±0.007 eV):

C=C/C=C/[C@H](O)S: 0.000
C=C/C=C\[C@H](O)S: 0.102

C6H12N2O2 (±0.009 eV):

CN(C)C/C=N/CC(=O)O: 0.000
CN(C)C/C=N\CC(=O)O: 0.068

C8H7Cl (±0.008 eV):

C#C/C=C/C=C/C=C\Cl: 0.000
C#C/C=C/C=C/C=C/Cl: 0.020
C#C/C=C/C=C\C=C/Cl: 0.068
C#C/C=C/C=C\C=C\Cl: 0.083

C5H7N3O2 (±0.02 eV):

Nc1nc(CC(=O)O)c[nH]1: 0.000
CNc1ncc(C(=O)O)[nH]1: 0.215
COC(=O)c1[nH]cnc1N: 0.327
COC(=O)n1nccc1N: 1.176
O=Cc1n[nH]c(CCO)n1: 1.431
CC(=O)ONc1ncc[nH]1: 2.031
OCc1c[nH]c(/C=N\O)n1: 2.448
CNc1cc(/C=N\O)on1: 4.043

C12H16N2O2S (±0.012 eV):

O=C(O[C@H]1CC[C@@H]2CCS[C@@H]2N1)c1cc[nH]c1: 0.000
O=C(O[C@H]1CC[C@H]2CCS[C@@H]2N1)c1cc[nH]c1: 0.009
O=C(O[C@H]1CC[C@H]2CCS[C@H]2N1)c1cc[nH]c1: 0.109
O=C(O[C@H]1CC[C@@H]2CCS[C@H]2N1)c1cc[nH]c1: 0.136